Proton affinities, computed (gas phase, 298.15 K, from a machine-learned potential, ±2 kJ/mol)

NCC1CC(F)C(=O)O1

ion formed	atom	proton affinity (kJ/mol)
[NH3+]CC1CC(F)C(=O)O1	N	893.6
NCC1CC(F)C(=[OH+])O1	O	838.3

ONCC1(CC(c2ncon2)C(O)F)CNCCOC1

ion formed	atom	proton affinity (kJ/mol)
ONCC1(CC(c2ncon2)C(O)F)C[NH2+]CCOC1	N	976.3
O[NH2+]CC1(CC(c2ncon2)C(O)F)CNCCOC1	N	948.1
ONCC1(CC(c2ncon2)C(O)F)CNCC[OH+]C1	O	897.6
ONCC1(CC(c2noc[nH+]2)C(O)F)CNCCOC1	N	896.5

CC(C)(C)C1CCC2CCOCCC21

ion formed	atom	proton affinity (kJ/mol)
CC(C)(C)C1CCC2CC[OH+]CCC21	O	845.6

CC(=O)c1ccns1

ion formed	atom	proton affinity (kJ/mol)
CC(=O)c1cc[nH+]s1	N	872.3

COC1CCC(C2CCC2)CC1

ion formed	atom	proton affinity (kJ/mol)
C[OH+]C1CCC(C2CCC2)CC1	O	843.5

O=CC(CCc1ccccc1)C(=O)NCCl

ion formed	atom	proton affinity (kJ/mol)
O=CC(CCc1ccccc1)C(=[OH+])NCCl	O	899.9

CN(C)c1ccc(Cl)cc1

ion formed	atom	proton affinity (kJ/mol)
C[NH+](C)c1ccc(Cl)cc1	N	927.3